# Computed electron affinities of radicals (isolated molecules, 298.15 K, machine-learned potential, ±0.5 kcal/mol)

radical,anion,electron affinity (kcal/mol)
FC(F)(F)c1ccc2c(c1)[N]C=C2,FC(F)(F)c1ccc2cc[n-]c2c1,67.7
[O]N1CCN(Cl)CC1,[O-]N1CCN(Cl)CC1,21.8
[C]#CC(C[N+](=O)[O-])C(=O)NCN,[C-]#CC(C[N+](=O)[O-])C(=O)NCN,91.1
C#C[C](C[N+](=O)[O-])C(=O)NCN,C#C[C-](C[N+](=O)[O-])C(=O)NCN,61.3
C#CC(C[N+](=O)[O-])C(=O)[N]CN,C#CC(C[N+](=O)[O-])C(=O)[N-]CN,80.4
C#CC(C[N+](=O)[O-])C(=O)NC[NH],C#CC(C[N+](=O)[O-])C(=O)NC[NH-],42.1